Calculated geometry (gas phase, Å, at the energy minimum)

COC(=O)[C@@H]1CSC[C@H](OC(F)(F)F)C1, C8H11F3O3S

Rotational constants (GHz): 0.779, 0.289, 0.226

26
COC(=O)[C@@H]1CSC[C@H](OC(F)(F)F)C1
C -0.480 -1.114 3.957
O -0.373 -1.111 2.528
C 0.758 -0.570 2.054
O 1.628 -0.120 2.755
C 0.784 -0.595 0.541
C 2.168 -0.218 0.034
S 2.277 -0.357 -1.761
C 0.938 0.778 -2.169
C -0.359 0.340 -1.518
O -1.394 1.292 -1.876
C -2.264 0.876 -2.799
F -3.107 1.859 -3.057
F -2.972 -0.187 -2.395
F -1.671 0.517 -3.947
C -0.299 0.343 -0.003
H -1.430 -1.586 4.176
H 0.341 -1.677 4.394
H -0.458 -0.097 4.338
H 0.550 -1.615 0.228
H 2.424 0.795 0.344
H 2.925 -0.886 0.439
H 1.188 1.790 -1.845
H 0.841 0.773 -3.252
H -0.639 -0.650 -1.882
H -1.273 0.052 0.387
H -0.099 1.366 0.330

O=C(Oc1nnco1)c1ncoc1[N+](=O)[O-], C6H2N4O6

Rotational constants (GHz): 1.188, 0.334, 0.281

18
O=C(Oc1nnco1)c1ncoc1[N+](=O)[O-]
O 0.400 -0.744 1.795
C -0.039 -0.504 0.717
O -0.609 0.692 0.360
C -0.560 1.649 1.306
N -1.541 2.110 1.986
N -0.980 3.134 2.767
C 0.268 3.164 2.466
O 0.623 2.247 1.530
C -0.089 -1.460 -0.414
N -0.509 -2.762 -0.215
C -0.417 -3.307 -1.381
O 0.039 -2.492 -2.359
C 0.242 -1.325 -1.722
N 0.790 -0.242 -2.488
O 0.770 -0.347 -3.701
O 1.233 0.693 -1.837
H 1.033 3.809 2.855
H -0.654 -4.316 -1.665

CC(C)[C@@H]1C[C@@H](S)[C@@H](S(C)(=O)=O)[C@H]1O, C9H18O3S2

Rotational constants (GHz): 0.784, 0.432, 0.344

32
CC(C)[C@@H]1C[C@@H](S)[C@@H](S(C)(=O)=O)[C@H]1O
C 0.487 -2.742 1.837
C -0.048 -2.336 0.468
C -1.507 -2.754 0.320
C 0.193 -0.844 0.231
C -0.512 0.127 1.205
C -1.077 1.266 0.328
S -1.272 2.864 1.154
C -0.286 1.186 -0.987
S 1.353 1.924 -0.899
C 1.105 3.569 -1.483
O 1.787 1.991 0.469
O 2.199 1.251 -1.853
C -0.227 -0.350 -1.158
O 0.498 -0.859 -2.240
H 1.533 -2.454 1.952
H 0.414 -3.820 1.980
H -0.082 -2.263 2.636
H 0.529 -2.864 -0.296
H -1.882 -2.588 -0.689
H -2.153 -2.217 1.018
H -1.613 -3.817 0.535
H 1.272 -0.677 0.309
H 0.196 0.528 1.925
H -1.321 -0.343 1.762
H -2.105 1.021 0.050
H -0.016 2.943 1.612
H -0.782 1.676 -1.825
H 0.360 4.054 -0.857
H 0.796 3.532 -2.523
H 2.072 4.057 -1.388
H -1.264 -0.644 -1.339
H 1.355 -0.415 -2.256

CC(C)[C@@H]1C[C@@H](S)[C@H](S(C)(=O)=O)[C@H]1O, C9H18O3S2

Rotational constants (GHz): 0.778, 0.394, 0.302

32
CC(C)[C@@H]1C[C@@H](S)[C@H](S(C)(=O)=O)[C@H]1O
C -1.752 2.448 -1.479
C -0.688 1.421 -1.855
C 0.325 2.060 -2.801
C 0.012 0.830 -0.631
C 1.111 -0.177 -0.984
C 1.381 -0.989 0.297
S 2.857 -0.465 1.225
C 0.156 -0.725 1.186
S -0.591 -2.182 1.876
C 0.491 -2.671 3.178
O -1.838 -1.755 2.460
O -0.600 -3.215 0.881
C -0.873 0.006 0.301
O -1.753 0.793 1.063
H -2.521 2.025 -0.840
H -2.220 2.848 -2.378
H -1.296 3.281 -0.940
H -1.175 0.591 -2.381
H -0.183 2.513 -3.652
H 1.044 1.339 -3.188
H 0.879 2.848 -2.286
H 0.442 1.645 -0.036
H 0.738 -0.854 -1.758
H 2.016 0.292 -1.358
H 1.472 -2.050 0.079
H 3.763 -0.921 0.353
H 0.383 -0.065 2.028
H 1.484 -2.841 2.768
H 0.076 -3.593 3.579
H 0.506 -1.894 3.936
H -1.425 -0.731 -0.298
H -2.221 0.191 1.654